Computed positions (bohr), molecules relaxed and distorted. Atoms in the order of the SMILES, hydrogens last

**N#C[C@@H](Br)CCc1ccc(F)cc1**

0.1904 hartree higher:
atom x y z
N1 2.946 -1.783 -6.309
C2 3.164 -1.867 -3.804
C3 3.310 -2.417 -0.879
Br4 5.776 -5.229 -0.546
C5 4.119 0.048 0.065
C6 1.989 2.139 -0.360
C7 -0.556 1.608 0.368
C8 -1.383 1.318 2.777
C9 -3.886 0.446 3.552
C10 -5.502 -0.234 1.531
F11 -7.647 -0.811 2.160
C12 -4.732 0.138 -1.037
C13 -2.380 0.959 -1.543
H14 1.437 -3.256 -0.666
H15 6.156 0.755 -0.282
H16 4.185 -0.669 2.369
H17 2.514 3.554 0.597
H18 2.304 2.719 -2.311
H19 -0.099 1.567 4.293
H20 -4.390 0.177 5.130
H21 -6.061 -0.476 -2.339
H22 -1.676 1.138 -3.650

Relaxed:
atom x y z
N1 3.098 -1.687 -6.037
C2 3.228 -2.072 -3.888
C3 3.331 -2.420 -1.157
Br4 5.764 -5.071 -0.381
C5 4.018 0.012 0.221
C6 2.124 2.137 -0.319
C7 -0.549 1.410 0.335
C8 -1.307 1.216 2.854
C9 -3.740 0.459 3.486
C10 -5.411 -0.104 1.556
F11 -7.765 -0.837 2.152
C12 -4.737 0.069 -0.961
C13 -2.291 0.830 -1.554
H14 1.516 -3.142 -0.518
H15 5.915 0.589 -0.337
H16 4.058 -0.416 2.237
H17 2.695 3.791 0.769
H18 2.230 2.660 -2.310
H19 0.016 1.672 4.348
H20 -4.347 0.313 5.429
H21 -6.103 -0.380 -2.410
H22 -1.736 0.973 -3.517

**CS[C@@H]1COC(=O)C1**

Relaxed:
atom x y z
C1 0.155 -2.947 -2.575
S2 3.046 -1.726 -1.249
C3 1.853 0.642 0.907
C4 0.021 -0.390 2.900
O5 -2.473 0.050 1.937
C6 -2.438 1.817 0.077
O7 -4.314 2.488 -0.986
C8 0.254 2.685 -0.347
H9 0.723 -4.419 -3.890
H10 -1.048 -3.771 -1.127
H11 -0.883 -1.503 -3.608
H12 3.546 1.399 1.793
H13 0.217 0.616 4.688
H14 0.231 -2.406 3.219
H15 0.627 2.955 -2.346
H16 0.478 4.500 0.607

0.0076 hartree higher:
atom x y z
C1 0.172 -2.971 -2.531
S2 3.012 -1.731 -1.217
C3 1.876 0.639 0.884
C4 0.037 -0.311 2.886
O5 -2.486 -0.003 1.882
C6 -2.403 1.869 0.086
O7 -4.312 2.438 -0.962
C8 0.222 2.704 -0.314
H9 0.721 -4.398 -3.814
H10 -1.046 -3.793 -1.135
H11 -0.884 -1.482 -3.626
H12 3.567 1.393 1.832
H13 0.152 0.661 4.656
H14 0.173 -2.375 3.203
H15 0.622 2.992 -2.387
H16 0.456 4.534 0.659

**CC(C)CC(=O)CCCO**

Relaxed:
atom x y z
C1 -0.073 -3.224 -2.838
C2 -1.146 -3.121 -0.170
C3 -2.627 -5.514 0.433
C4 -2.869 -0.809 0.195
C5 -1.464 1.646 -0.142
O6 -1.523 2.805 -2.123
C7 -0.001 2.590 2.131
C8 1.781 4.774 1.578
C9 4.253 3.921 0.393
O10 3.901 2.359 -1.755
H11 1.081 -1.576 -3.261
H12 -1.601 -3.318 -4.221
H13 1.103 -4.898 -3.073
H14 0.430 -2.974 1.160
H15 -1.446 -7.185 0.204
H16 -4.237 -5.696 -0.842
H17 -3.344 -5.490 2.365
H18 -3.686 -0.872 2.091
H19 -4.395 -0.871 -1.190
H20 -1.434 3.145 3.516
H21 1.004 0.994 2.976
H22 0.832 6.110 0.325
H23 2.217 5.781 3.324
H24 5.328 2.790 1.737
H25 5.396 5.575 -0.089
H26 2.528 3.057 -2.722

0.0170 hartree higher:
atom x y z
C1 -0.073 -3.224 -2.838
C2 -1.146 -3.121 -0.170
C3 -2.627 -5.514 0.433
C4 -2.869 -0.809 0.195
C5 -1.464 1.646 -0.142
O6 -1.518 2.712 -1.963
C7 -0.001 2.590 2.131
C8 1.781 4.774 1.578
C9 4.253 3.921 0.393
O10 3.901 2.359 -1.755
H11 1.081 -1.576 -3.261
H12 -1.601 -3.318 -4.221
H13 1.103 -4.898 -3.073
H14 0.430 -2.974 1.160
H15 -1.446 -7.185 0.204
H16 -4.237 -5.696 -0.842
H17 -3.344 -5.490 2.365
H18 -3.686 -0.872 2.091
H19 -4.395 -0.871 -1.190
H20 -1.434 3.145 3.516
H21 1.004 0.994 2.976
H22 0.832 6.110 0.325
H23 2.217 5.781 3.324
H24 5.328 2.790 1.737
H25 5.396 5.575 -0.089
H26 2.528 3.057 -2.722